## Geometry (calculated, gas phase, Å, at the energy minimum)

### CCS[C@@H]1CCCC[C@@H](/C=C/[C@@H]2CC[C@H]3CCN[C@@H]32)CC1, C19H33NS

54
C19H33NS
C -1.102 -4.554 -3.162
C 0.406 -4.554 -2.982
S 0.969 -3.826 -1.426
C 0.280 -2.135 -1.477
C 0.722 -1.394 -2.732
C 0.104 -0.014 -2.949
C 0.434 1.072 -1.921
C 1.921 1.166 -1.536
C 2.340 0.529 -0.204
C 1.714 1.179 1.003
C 0.962 2.280 1.025
C 0.284 2.882 2.221
C 0.661 2.288 3.608
C -0.441 1.247 3.993
C -1.287 1.169 2.734
C -2.773 0.884 2.628
C -3.083 1.510 1.247
N -2.010 2.515 0.985
C -1.223 2.584 2.207
C 2.159 -0.996 -0.102
C 0.705 -1.492 -0.148
H -1.491 -3.539 -3.239
H -1.375 -5.083 -4.075
H -1.589 -5.040 -2.319
H 0.903 -4.066 -3.820
H 0.786 -5.575 -2.938
H -0.809 -2.227 -1.476
H 1.811 -1.325 -2.738
H 0.461 -2.002 -3.601
H 0.441 0.331 -3.930
H -0.983 -0.114 -3.021
H 0.122 2.025 -2.352
H -0.180 0.958 -1.029
H 2.532 0.729 -2.331
H 2.212 2.217 -1.491
H 3.421 0.695 -0.120
H 1.911 0.661 1.939
H 0.741 2.786 0.092
H 0.469 3.959 2.210
H 0.692 3.087 4.347
H 1.655 1.844 3.591
H -0.017 0.288 4.285
H -1.034 1.615 4.833
H -0.768 0.543 2.002
H -3.315 1.403 3.421
H -3.040 -0.171 2.664
H -3.050 0.745 0.469
H -4.074 1.964 1.220
H -2.414 3.409 0.747
H -1.686 3.242 2.961
H 2.605 -1.303 0.846
H 2.747 -1.491 -0.876
H 0.028 -0.670 0.081
H 0.545 -2.235 0.637

Rotational constants (GHz): 0.452, 0.151, 0.142

### CCS[C@@H]1CCCC[C@H]1S(N)(=O)=O, C8H17NO2S2

30
C8H17NO2S2
C -1.769 -0.722 2.889
C -0.467 0.058 2.857
S 0.781 -0.671 1.759
C 0.019 -0.358 0.127
C -0.317 -1.693 -0.539
C -0.991 -1.506 -1.892
C -0.129 -0.648 -2.806
C 0.179 0.695 -2.157
C 0.878 0.504 -0.806
S 1.210 2.141 -0.122
N 2.448 2.010 0.933
O 1.698 2.960 -1.186
O 0.049 2.514 0.624
H -2.234 -0.753 1.904
H -1.600 -1.746 3.217
H -2.474 -0.247 3.571
H 0.006 0.061 3.838
H -0.616 1.091 2.550
H -0.899 0.198 0.327
H -0.951 -2.266 0.139
H 0.606 -2.267 -0.661
H -1.961 -1.022 -1.750
H -1.184 -2.479 -2.346
H 0.807 -1.171 -3.020
H -0.627 -0.483 -3.763
H 0.807 1.308 -2.799
H -0.751 1.248 -1.993
H 1.857 0.040 -0.961
H 2.286 1.270 1.609
H 3.336 1.933 0.458

Rotational constants (GHz): 0.709, 0.610, 0.390

### CCS[C@@H]1OC[C@@H](CC(=O)C2CCC2)C[C@@H]1OC, C14H24O3S

42
C14H24O3S
C 2.145 1.844 4.633
C 2.963 1.803 3.355
S 3.463 0.119 2.884
C 2.505 -0.193 1.393
O 2.734 0.841 0.459
C 2.175 0.553 -0.813
C 0.671 0.344 -0.745
C 0.102 0.049 -2.121
C -1.414 0.044 -2.164
O -2.085 0.481 -1.252
C -2.024 -0.576 -3.392
C -2.199 -2.112 -3.167
C -3.678 -1.848 -2.809
C -3.558 -0.455 -3.465
C 0.387 -0.779 0.245
C 1.013 -0.442 1.597
O 0.449 0.718 2.168
C -0.913 0.574 2.514
H 1.901 2.875 4.891
H 1.220 1.287 4.506
H 2.698 1.409 5.465
H 2.418 2.218 2.511
H 3.888 2.366 3.468
H 2.934 -1.135 1.021
H 2.428 1.402 -1.446
H 2.657 -0.344 -1.230
H 0.216 1.260 -0.366
H 0.429 0.803 -2.847
H 0.464 -0.910 -2.506
H -1.446 -0.294 -4.273
H -2.089 -2.658 -4.102
H -1.568 -2.576 -2.409
H -4.413 -2.535 -3.219
H -3.821 -1.765 -1.735
H -3.992 0.383 -2.927
H -3.904 -0.456 -4.497
H 0.833 -1.712 -0.118
H -0.684 -0.950 0.347
H 0.901 -1.285 2.290
H -1.560 0.566 1.634
H -1.075 -0.343 3.090
H -1.171 1.430 3.132

Rotational constants (GHz): 0.944, 0.165, 0.153